Bond strengths (computed, gas phase, 298.15 K, ±2 kJ/mol)

c1cc2c(cn1)nnc1cnncc12

bond: radicals formed | bond dissociation enthalpy (kJ/mol)
C-H: [c]1cc2c(cn1)nnc1cnncc12 + [H] | 456.4
C-H: [c]1cncc2nnc3cnncc3c12 + [H] | 473.6
C-H: [c]1nccc2c1nnc1cnncc12 + [H] | 455.5
C-H: [c]1nncc2c1nnc1cnccc12 + [H] | 459.8
C-H: [c]1nncc2nnc3cnccc3c12 + [H] | 447.5

c1cc2c(nn1)C(OC13CCCCC1CCC3)CN2

C-O: [CH]1CNc2ccnnc21 + [O]C12CCCCC1CCC2 | 298.2
C-O: [O]C1CNc2ccnnc21 + C1CCC2CCC[C]2C1 | 363.0
C-H: [c]1cc2c(nn1)C(OC13CCCCC1CCC3)CN2 + [H] | 452.7
C-H: [c]1cnnc2c1NCC2OC12CCCCC1CCC2 + [H] | 467.9
C-H: c1cc2c(nn1)[C](OC13CCCCC1CCC3)CN2 + [H] | 352.8
C-H: [CH]1CCCC2CCCC12OC1CNc2ccnnc21 + [H] | 415.1
C-H: [CH]1CCC2CCCC2(OC2CNc3ccnnc32)C1 + [H] | 412.7
C-H: [CH]1CCC2(OC3CNc4ccnnc43)CCCC2C1 + [H] | 412.9
C-H: [CH]1CCCC2(OC3CNc4ccnnc43)CCCC12 + [H] | 416.2
C-H: c1cc2c(nn1)C(OC13CCCC[C]1CCC3)CN2 + [H] | 399.2
C-H: [CH]1CCC2(OC3CNc4ccnnc43)CCCCC12 + [H] | 412.6
C-H: [CH]1CC2CCCCC2(OC2CNc3ccnnc32)C1 + [H] | 405.7
C-H: [CH]1CCC2CCCCC12OC1CNc2ccnnc21 + [H] | 405.4
C-H: [CH]1Nc2ccnnc2C1OC12CCCCC1CCC2 + [H] | 382.5
N-H: c1cc2c(nn1)C(OC13CCCCC1CCC3)C[N]2 + [H] | 375.1

c1cc2c(nn1)CC2

C-H: [c]1cc2c(nn1)CC2 + [H] | 449.2
C-H: [c]1cnnc2c1CC2 + [H] | 460.8
C-H: [CH]1Cc2ccnnc21 + [H] | 396.4
C-H: [CH]1Cc2nnccc21 + [H] | 388.4